# Reaction thermochemistry (calculated, gas phase, 298.15 K, from a machine-learned potential, ±0.5 kcal/mol)

reaction	type	heat of reaction (kcal/mol)	Gibbs energy of reaction (kcal/mol)
C=CC=CC(=O)Cl + C ⇌ C=CC + C=CC(=O)Cl	exchange of groups with methane	9.7	7.7
C=CC=CC(=O)Cl + Br ⇌ C=CC(Br)CC(=O)Cl	addition of hydrogen bromide to the C=C bond	-10.1	0.5
C=CC=CC(=O)F + C=C ⇌ O=C(F)C1C=CCCC1	Diels-Alder reaction with ethylene	-38.0	-24.0
C=CC=CC(=O)F + O ⇌ O=C(F)C=CCCO	addition of water to the C=C bond	-4.7	6.0
C=CC=CC(=O)N(C)C + Cl ⇌ C=CC(Cl)CC(=O)N(C)C	addition of hydrogen chloride to the C=C bond	-9.7	1.1
C=CC=CC(=O)N(C)C + Br ⇌ C=CCC(Br)C(=O)N(C)C	addition of hydrogen bromide to the C=C bond	-11.2	-0.1